Computed geometry and vibrations (gas phase, Å, at the energy minimum):

C#CC[C@@H]1C(=O)N[C@@H]1CCl, C7H8ClNO:

18
C#CC[C@@H]1C(=O)N[C@@H]1CCl C7H8ClNO
C -0.90 -0.43 0.11
C -0.75 0.01 -1.34
C 0.24 -0.15 1.13
N -0.72 0.71 1.84
O -2.90 0.89 0.95
H 2.09 -0.09 0.03
C 0.25 -0.78 -2.06
H -0.47 1.07 -1.39
C -1.76 0.49 0.98
Cl 2.45 1.10 2.03
C 1.08 -1.46 -2.61
H -1.72 -0.08 -1.83
H 1.80 -2.05 -3.12
H -0.65 1.21 2.71
H -1.24 -1.47 0.15
H 1.22 1.46 0.07
C 1.47 0.57 0.64
H 0.53 -1.02 1.71

Frequencies (harmonic, cm-1): 56, 69, 82, 113, 155, 203, 250, 340, 367, 413, 435, 500, 594, 652, 657, 678, 735, 773, 829, 898, 931, 966, 988, 1029, 1118, 1153, 1166, 1193, 1214, 1241, 1272, 1309, 1329, 1384, 1390, 1415, 1484, 1486, 1856, 2176, 3054, 3074, 3092, 3099, 3110, 3168, 3461, 3624
Zero-point energy: 86.6 kcal/mol
Entropy at 298.15 K (vibrations below 60 cm^-1 counted as 60): 425.9 J/(mol K)
Rotational constants (GHz): 1.198, 0.919, 0.549

C#CC[C@@H]1C(=O)N[C@H]1Oc1ccccc1, C12H11NO2:

26
C#CC[C@@H]1C(=O)N[C@H]1Oc1ccccc1 C12H11NO2
C -0.03 0.84 -0.05
C -1.02 2.40 0.92
H 1.26 3.05 -1.68
C -1.08 -3.66 -1.24
C 1.85 3.14 0.33
H 3.42 2.94 1.95
C 2.69 3.02 1.19
H -1.55 -4.34 -1.93
H -0.89 0.53 2.01
H 0.43 4.26 -0.72
C 0.15 -3.25 0.78
H 1.02 0.61 0.10
C -0.34 2.29 -0.46
H -1.61 -1.90 -2.37
N -0.77 1.08 1.18
C -0.45 -4.14 -0.09
O -0.62 -0.08 -0.93
H 0.65 -3.62 1.67
H -0.42 -5.21 0.11
C -0.52 -1.41 -0.60
H 0.60 -1.21 1.24
C -1.12 -2.30 -1.49
C 0.82 3.24 -0.70
H -1.06 2.32 -1.28
C 0.12 -1.88 0.54
O -1.53 3.28 1.55

Frequencies (harmonic, cm-1): 31, 54, 60, 81, 106, 131, 177, 225, 274, 295, 327, 351, 409, 420, 495, 515, 556, 589, 615, 638, 648, 664, 704, 747, 755, 766, 812, 835, 847, 898, 905, 976, 982, 997, 1000, 1015, 1046, 1054, 1092, 1108, 1129, 1172, 1182, 1192, 1199, 1266, 1268, 1296, 1321, 1328, 1360, 1366, 1388, 1418, 1477, 1492, 1533, 1638, 1653, 1869, 2179, 3054, 3077, 3098, 3116, 3185, 3192, 3204, 3209, 3215, 3462, 3624
Zero-point energy: 127.7 kcal/mol
Entropy at 298.15 K (vibrations below 60 cm^-1 counted as 60): 485.8 J/(mol K)
Rotational constants (GHz): 1.327, 0.310, 0.298

C#CC[C@@H]1C(=O)N[C@@H]1S, C6H7NOS:

16
C#CC[C@@H]1C(=O)N[C@@H]1S C6H7NOS
H 0.57 -2.05 1.41
H -0.41 2.07 1.13
C -1.04 1.26 -0.68
C -1.28 1.41 -1.85
C 0.29 -1.38 0.60
H -1.50 1.54 -2.88
H -1.58 0.76 1.28
H 1.83 -1.82 -0.98
H 0.81 0.25 2.00
C 1.59 0.13 -0.05
H -1.51 -1.10 -0.92
C -0.70 1.10 0.73
S -1.28 -2.04 0.01
N 1.35 -1.18 -0.38
C 0.45 0.12 0.98
O 2.40 0.93 -0.43

Frequencies (harmonic, cm-1): 79, 85, 119, 188, 214, 305, 323, 340, 376, 431, 512, 563, 632, 648, 663, 740, 761, 835, 902, 937, 989, 1006, 1023, 1129, 1168, 1189, 1259, 1287, 1316, 1353, 1371, 1389, 1467, 1860, 2177, 2692, 3052, 3067, 3096, 3101, 3460, 3621
Zero-point energy: 73.9 kcal/mol
Entropy at 298.15 K (vibrations below 60 cm^-1 counted as 60): 396.7 J/(mol K)
Rotational constants (GHz): 1.685, 1.348, 0.964

C#CC[C@@H]1C(=O)N[C@@H]1S(C)(=O)=O, C7H9NO3S:

21
C#CC[C@@H]1C(=O)N[C@@H]1S(C)(=O)=O C7H9NO3S
C -1.45 0.79 -1.80
S -0.57 0.81 1.45
H -1.59 -1.07 0.46
H 1.25 0.33 -2.48
C 1.95 -0.86 -0.91
H 3.32 -2.49 -0.13
C 1.05 0.18 -1.42
O -1.60 1.42 -2.81
C -1.21 -0.13 0.06
O -1.72 1.07 2.27
O 0.20 1.92 0.96
H 0.87 0.24 3.15
H 1.30 -0.60 1.63
N -2.19 0.68 -0.65
H -0.57 -1.19 -1.73
C -0.41 -0.22 -1.28
H 1.24 1.12 -0.91
H -2.95 1.22 -0.28
H -0.09 -1.17 2.62
C 2.67 -1.73 -0.49
C 0.49 -0.31 2.29

Frequencies (harmonic, cm-1): 35, 68, 93, 107, 168, 194, 205, 221, 258, 288, 333, 351, 402, 429, 462, 506, 537, 592, 649, 655, 665, 710, 764, 790, 878, 943, 972, 974, 986, 1009, 1040, 1150, 1167, 1179, 1187, 1243, 1273, 1318, 1324, 1359, 1368, 1377, 1397, 1461, 1466, 1485, 1874, 2174, 3057, 3063, 3077, 3089, 3125, 3165, 3174, 3459, 3612
Zero-point energy: 98.5 kcal/mol
Entropy at 298.15 K (vibrations below 60 cm^-1 counted as 60): 458.9 J/(mol K)
Rotational constants (GHz): 0.939, 0.889, 0.532